**Enthalpies of isomers of C9H9N7O, calculated (isolated molecules, 298.15 K, ±0.7 kcal/mol)**

isomer: relative enthalpy (kcal/mol)
- c1ncc2c(n1)CC[C@H](/N=N/c1nnno1)C2: 0.0
- c1nncc2nnc(/N=N/[C@H]3CCNO3)cc12: 42.4